Enthalpies of isomers, calculated (isolated molecules, 298.15 K, ±0.6 kcal/mol)

C9H6N4OS2:

isomer: ΔH relative to the lowest isomer listed (kcal/mol)
O[C@H](c1ccc2nnsc2c1)c1cnsn1: 0.0
c1cc(CSc2cc3nnoc3nn2)cs1: 52.2

C5H13N3O:

NCC[C@H](N)CC(N)=O: 0.0
NCC(CN)CC(N)=O: 0.7